Calculated positions (Å), relaxed molecules. Atoms in the order of the SMILES, hydrogens last

C1: at (1.673, -0.036, 2.425)
P2: at (1.953, -1.258, 1.081)
C3: at (0.763, -2.552, 1.621)
C4: at (0.994, -0.488, -0.238)
C5: at (1.324, -0.228, -1.533)
C6: at (0.189, 0.390, -2.144)
C7: at (-0.753, 0.467, -1.171)
C8: at (-2.118, 1.015, -1.152)
C9: at (-2.364, 2.435, -1.428)
O10: at (-2.610, 1.434, -2.418)
O11: at (-0.296, -0.060, -0.007)
H12: at (2.202, 0.887, 2.193)
H13: at (2.080, -0.439, 3.351)
H14: at (0.614, 0.180, 2.564)
H15: at (-0.228, -2.139, 1.810)
H16: at (0.691, -3.321, 0.854)
H17: at (1.139, -3.013, 2.534)
H18: at (2.269, -0.462, -1.990)
H19: at (0.072, 0.723, -3.159)
H20: at (-2.829, 0.479, -0.534)
H21: at (-3.252, 2.909, -1.028)
H22: at (-1.514, 3.073, -1.629)

Bonds of each atom but hydrogen, with their lengths:
C1: P2 1.838, H12 1.089, H13 1.089, H14 1.090
P2: C1 1.838, C3 1.839, C4 1.803
C3: P2 1.839, H15 1.090, H16 1.089, H17 1.090
C4: P2 1.803, C5 1.361, O11 1.379
C5: C4 1.361, C6 1.429, H18 1.075
C6: C5 1.429, C7 1.356, H19 1.075
C7: C6 1.356, C8 1.471, O11 1.357
C8: C7 1.471, C9 1.467, O10 1.421, H20 1.084
C9: C8 1.467, O10 1.429, H21 1.083, H22 1.082
O10: C8 1.421, C9 1.429
O11: C4 1.379, C7 1.357

Aromatic bonds: C4:C5, C4:O11, C5:C6, C6:C7, C7:O11

SMILES: CP(C)c1ccc([C@H]2CO2)o1

---

O1: at (-0.055, 2.230, 0.294)
C2: at (0.634, 1.324, -0.542)
C3: at (-0.035, -0.039, -0.555)
O4: at (-1.353, 0.209, -1.054)
C5: at (-0.092, -0.649, 0.808)
C6: at (0.306, -1.879, 1.101)
F7: at (0.820, -2.704, 0.173)
H8: at (-0.964, 2.244, -0.017)
H9: at (1.647, 1.238, -0.156)
H10: at (0.679, 1.695, -1.569)
H11: at (0.509, -0.695, -1.237)
H12: at (-1.872, -0.589, -0.939)
H13: at (-0.492, -0.049, 1.614)
H14: at (0.269, -2.335, 2.078)

Bonds of each atom but hydrogen, with their lengths:
O1: C2 1.412, H8 0.961
C2: O1 1.412, C3 1.518, H9 1.087, H10 1.093
C3: C2 1.518, O4 1.431, C5 1.494, H11 1.092
O4: C3 1.431, H12 0.959
C5: C3 1.494, C6 1.326, H13 1.081
C6: C5 1.326, F7 1.344, H14 1.079
F7: C6 1.344

Double bond: C5=C6

SMILES: OC[C@H](O)/C=C\F